# Geometry and vibrations of CC(=O)CC[C@@H](C(=O)O)C1CCC1, C10H16O3 (calculated, isolated molecules, Å, at the energy minimum)

Harmonic vibrations (cm^-1): 37, 57, 71, 71, 99, 127, 136, 152, 159, 218, 288, 308, 353, 409, 434, 465, 483, 595, 608, 625, 674, 754, 762, 789, 797, 844, 887, 910, 937, 940, 964, 975, 984, 1029, 1052, 1058, 1109, 1128, 1152, 1180, 1203, 1205, 1216, 1240, 1259, 1263, 1267, 1275, 1291, 1308, 1314, 1362, 1384, 1398, 1412, 1441, 1463, 1475, 1483, 1486, 1487, 1491, 1518, 1774, 1793, 3031, 3042, 3048, 3052, 3054, 3062, 3071, 3078, 3091, 3109, 3113, 3115, 3122, 3135, 3162, 3762
Zero-point energy: 156.5 kcal/mol
Entropy at 298.15 K (vibrations below 60 cm^-1 counted as 60): 495.1 J/(mol K)
Rotational constants (GHz): 1.340, 0.509, 0.453

29
CC(=O)CC[C@@H](C(=O)O)C1CCC1
C 1.0658 -0.3421 -1.2637
C 0.7995 1.3083 1.1969
H 2.9580 -0.5119 1.8370
C -3.0709 -1.6978 -0.3460
H -3.1086 -2.3449 0.5284
H -2.8630 0.0974 1.0316
H -0.7022 -1.0977 0.6379
C 3.1267 0.5574 1.9734
H -1.8398 -1.5632 -2.1500
O 2.7923 1.8349 -0.0075
O 1.5532 0.0534 -2.4499
H -2.9702 0.4588 -0.7032
O 1.6504 -1.1172 -0.5452
H 0.6312 2.1161 1.9159
C 2.2981 1.2849 0.9526
H 0.4815 2.3234 -0.6549
H -0.7083 0.6335 -1.8668
H 2.8131 0.8165 2.9847
H 0.5072 0.3875 1.7029
H -1.0031 1.9441 0.2107
C -2.6260 -0.2682 0.0345
H 2.4343 -0.3351 -2.5275
H 4.1792 0.7816 1.8322
C -0.2528 0.3072 -0.9298
C -0.0199 1.5590 -0.0623
C -1.1714 -0.6968 -0.2609
H -1.2252 -2.8197 -1.0552
C -1.7359 -1.8615 -1.1054
H -3.9936 -1.8075 -0.9101